Tautomers, computed (isolated molecules, 298.15 K, from a machine-learned potential, ±0.7 kcal/mol)

tautomer A: tautomer B, ΔH (A to B) (kcal/mol), ΔG (A to B) (kcal/mol), B at equilibrium (%)
CC(O)=CNS(=O)(=O)c1cccc(Cl)c1: CC(=O)CNS(=O)(=O)c1cccc(Cl)c1, -7.0, -7.5, >99
C=C(O)CNS(=O)(=O)c1cccc(Cl)c1: CC(=O)CNS(=O)(=O)c1cccc(Cl)c1, -12.7, -13.1, >99
CC(O)=CNS(=O)(=O)c1cccc(N)c1: CC(=O)CNS(=O)(=O)c1cccc(N)c1, -6.8, -7.1, >99
C=C(O)CNS(=O)(=O)c1cccc(N)c1: CC(=O)CNS(=O)(=O)c1cccc(N)c1, -11.6, -12.1, >99
CC(=O)CNS(=O)(=O)C1=CC=CC(=O)C1: CC(=O)CNS(=O)(=O)c1cccc(O)c1, -17.0, -16.2, >99
CC(O)=CNS(=O)(=O)c1cccc(O)c1: CC(=O)CNS(=O)(=O)c1cccc(O)c1, -7.0, -7.4, >99
CC(O)=CNS(=O)(=O)C1=CC=CC(=O)C1: CC(=O)CNS(=O)(=O)c1cccc(O)c1, -24.5, -24.2, >99
C=C(O)CNS(=O)(=O)c1cccc(O)c1: CC(=O)CNS(=O)(=O)c1cccc(O)c1, -11.4, -12.0, >99
C=C(O)Oc1cccc(S(=O)(=O)NC=C(C)O)c1: CC(=O)CNS(=O)(=O)c1cccc(OC(C)=O)c1, -33.9, -34.7, >99
C=C(O)Oc1cccc(S(=O)(=O)NCC(C)=O)c1: CC(=O)CNS(=O)(=O)c1cccc(OC(C)=O)c1, -26.0, -26.5, >99
C=C(O)CNS(=O)(=O)c1cccc(OC(C)=O)c1: CC(=O)CNS(=O)(=O)c1cccc(OC(C)=O)c1, -14.7, -14.9, >99
CC(=O)Oc1cccc(S(=O)(=O)NC=C(C)O)c1: CC(=O)CNS(=O)(=O)c1cccc(OC(C)=O)c1, -8.5, -9.4, >99
C=C(O)CNS(=O)(=O)c1cccc(S(C)(=O)=O)c1: CC(=O)CNS(=O)(=O)c1cccc(S(C)(=O)=O)c1, -11.7, -12.7, >99
CC(O)=CNS(=O)(=O)c1cccc(S(C)(=O)=O)c1: CC(=O)CNS(=O)(=O)c1cccc(S(C)(=O)=O)c1, -9.7, -9.7, >99
C=C(O)CNS(=O)(=O)c1cccc([N+](=O)[O-])c1: CC(=O)CNS(=O)(=O)c1cccc([N+](=O)[O-])c1, -12.8, -13.2, >99
CC(O)=CNS(=O)(=O)c1cccc([N+](=O)[O-])c1: CC(=O)CNS(=O)(=O)c1cccc([N+](=O)[O-])c1, -9.0, -9.1, >99
C=C(O)NCNS(=O)(=O)c1cccc(C(=O)O)c1: CC(=O)NCNS(=O)(=O)c1cccc(C(=O)O)c1, -28.3, -29.1, >99
CC(O)=NCNS(=O)(=O)c1cccc(C(=O)O)c1: CC(=O)NCNS(=O)(=O)c1cccc(C(=O)O)c1, -16.9, -16.4, >99
C=C(O)c1cccc(S(=O)(=O)NCN=C(C)O)c1: CC(=O)NCNS(=O)(=O)c1cccc(C(C)=O)c1, -27.5, -28.0, >99
C=C(O)c1cccc(S(=O)(=O)NCNC(C)=O)c1: CC(=O)NCNS(=O)(=O)c1cccc(C(C)=O)c1, -8.6, -10.4, >99
C=C(O)NCNS(=O)(=O)c1cccc(C(=C)O)c1: CC(=O)NCNS(=O)(=O)c1cccc(C(C)=O)c1, -39.3, -41.1, >99
C=C(O)NCNS(=O)(=O)c1cccc(C(C)=O)c1: CC(=O)NCNS(=O)(=O)c1cccc(C(C)=O)c1, -24.9, -26.0, >99
C=C(O)NCNS(=O)(=O)c1cccc(C)c1: CC(=O)NCNS(=O)(=O)c1cccc(C)c1, -26.2, -27.1, >99
CC(O)=NCNS(=O)(=O)c1cccc(C)c1: CC(=O)NCNS(=O)(=O)c1cccc(C)c1, -15.4, -15.9, >99
C=C(O)NCNS(=O)(=O)c1cccc(C2CC2)c1: CC(=O)NCNS(=O)(=O)c1cccc(C2CC2)c1, -27.2, -27.3, >99
CC(O)=NCNS(=O)(=O)c1cccc(C2CC2)c1: CC(=O)NCNS(=O)(=O)c1cccc(C2CC2)c1, -16.6, -16.5, >99
C=C(O)NCNS(=O)(=O)c1cccc(C=O)c1: CC(=O)NCNS(=O)(=O)c1cccc(C=O)c1, -27.9, -28.4, >99
CC(O)=NCNS(=O)(=O)c1cccc(C=O)c1: CC(=O)NCNS(=O)(=O)c1cccc(C=O)c1, -15.6, -16.2, >99
C=C(O)NCNS(=O)(=O)c1cccc(CN)c1: CC(=O)NCNS(=O)(=O)c1cccc(CN)c1, -24.6, -25.8, >99
CC(O)=NCNS(=O)(=O)c1cccc(CN)c1: CC(=O)NCNS(=O)(=O)c1cccc(CN)c1, -18.2, -17.1, >99